**Calculated tautomeric equilibria (gas phase, 298.15 K, machine-learned potential, ±1.7 kJ/mol)**

| tautomer A | tautomer B | ΔH (A to B) (kJ/mol) | ΔG (A to B) (kJ/mol) | B at equilibrium (%) |
| --- | --- | --- | --- | --- |
| C#CCNC(O)C(=C)N | C#CCNC(=O)C(C)N | -105 | -108 | >99 |
| C#CCNC(O)=C(C)N | C#CCNC(=O)C(C)N | -102 | -104 | >99 |
| C#CCNC(O)C(C)=N | C#CCNC(=O)C(C)N | -89 | -89 | >99 |
| C#CCN=C(O)C(C)N | C#CCNC(=O)C(C)N | -55 | -57 | >99 |
| N#Cc1cc[nH]c(=N)n1 | N#Cc1ccnc(N)n1 | -76 | -76 | >99 |
| N#Cc1ccnc(=N)[nH]1 | N#Cc1ccnc(N)n1 | -106 | -104 | >99 |
| COC(O)=CN=CSC | COC(=O)CN=CSC | -70 | -73 | >99 |
| Cc1cc(=S)[nH][nH]1 | Cc1cc(S)[nH]n1 | -46 | -49 | >99 |
| CC1=NNC(=S)C1 | Cc1cc(S)[nH]n1 | -26 | -29 | >99 |
| Cc1cc(S)n[nH]1 | Cc1cc(S)[nH]n1 | -1 | 0 | 47 |
| CC1=NN=C(S)C1 | Cc1cc(S)[nH]n1 | -67 | -68 | >99 |